**Electron affinities of radicals (computed, isolated molecules, 298.15 K, ±0.5 kcal/mol)**

radical: anion; electron affinity (kcal/mol)
[O]CC=CCO[N+](=O)[O-]: O=[N+]([O-])OCC=CC[O-]; 56.0